# Calculated tautomers (isolated molecules, 298.15 K, ±1.4 to 4 kJ/mol)

tautomer A,tautomer B,ΔH (A to B) (kJ/mol),ΔG (A to B) (kJ/mol)
CSc1ccc2ccc(=N)cc-2[nH]1,CSc1ccc2ccc(N)cc2n1,-122,-121
C=C(O)OC1CCC(S(C)(=O)=O)CC1,CC(=O)OC1CCC(S(C)(=O)=O)CC1,-111,-114
C=C(O)OCN(C)C(=O)CBr,CC(=O)OCN(C)C(=O)CBr,-109,-115
C=C(O)OCN(C)C(O)=CBr,CC(=O)OCN(C)C(=O)CBr,-194,-197
CC(=O)OCN(C)C(O)=CBr,CC(=O)OCN(C)C(=O)CBr,-82,-85
NC(=O)C(N=C(O)c1ccccc1)[N+](=O)[O-],NC(=O)C(NC(=O)c1ccccc1)[N+](=O)[O-],-52,-54
NC(O)=C(NC(=O)c1ccccc1)[N+](=O)[O-],NC(=O)C(NC(=O)c1ccccc1)[N+](=O)[O-],-37,-43
N=C(O)C(N=C(O)c1ccccc1)[N+](=O)[O-],NC(=O)C(NC(=O)c1ccccc1)[N+](=O)[O-],-120,-123
N=C(O)C(N=C(O)c1ccccc1)=[N+]([O-])O,NC(=O)C(NC(=O)c1ccccc1)[N+](=O)[O-],-108,-113
C=C(O)NC=C(O)CNC(=C)O,CC(=O)NCC(=O)CNC(C)=O,-248,-257
C=C(O)NCC(O)=CN=C(C)O,CC(=O)NCC(=O)CNC(C)=O,-177,-185
CC(=O)NC=C(O)CNC(C)=O,CC(=O)NCC(=O)CNC(C)=O,-17,-22
C=C(O)NCC(O)=CNC(C)=O,CC(=O)NCC(=O)CNC(C)=O,-131,-140
C=C(O)COCF,CC(=O)COCF,-47,-49
CC(O)=COCF,CC(=O)COCF,-31,-32
N#Cc1cccc(C(=O)OC=CO)c1,N#Cc1cccc(C(=O)OCC=O)c1,-29,-28
C=C(O)N(C)C1c2nnoc2C(B(O)O)OC1(OCC)C(=N)O,CCOC1(C(N)=O)OC(B(O)O)c2onnc2C1N(C)C(C)=O,-172,-174
CCOC1(C(=N)O)OC(B(O)O)c2onnc2C1N(C)C(C)=O,CCOC1(C(N)=O)OC(B(O)O)c2onnc2C1N(C)C(C)=O,-92,-92
C=C(O)N(C)C1c2nnoc2C(B(O)O)OC1(OCC)C(N)=O,CCOC1(C(N)=O)OC(B(O)O)c2onnc2C1N(C)C(C)=O,-107,-104
O=C(O)C=C(S)OCB(O)O,O=C(O)CC(=S)OCB(O)O,-52,-50
OB(O)COC(=S)C=C(O)O,O=C(O)CC(=S)OCB(O)O,-70,-70
C=C(O)Oc1cccc2ccc(CC)cc12,CCc1ccc2cccc(OC(C)=O)c2c1,-100,-103
OC(=NCS)c1cccc(C2CC2)c1,O=C(NCS)c1cccc(C2CC2)c1,-58,-58
CCN=C(O)COC(C)=O,CCNC(=O)COC(C)=O,-55,-59
C=C(O)OCC(=O)NCC,CCNC(=O)COC(C)=O,-107,-111
C=C(O)OCC(O)=NCC,CCNC(=O)COC(C)=O,-172,-179
C=C(O)OC=C(O)NCC,CCNC(=O)COC(C)=O,-211,-215